Conformers, calculated (gas phase, atoms numbered as in the SMILES, hydrogens last, ±0.1 kcal/mol)

O=Cc1ccnnn1

conformer	shape	energy above the lowest (kcal/mol)
1	O1-C2-C3-C4 0°	0.00
2	O1-C2-C3-C4 180°	5.18

OCCc1ccc2c(n1)N[C@H](C(F)(F)F)[C@H]2Cc1cccs1

conformer	shape	energy above the lowest (kcal/mol)
1	H23-O1-C2-C3 -46°; O1-C2-C3-C4 71°; C2-C3-C4-C5 129°; N10-C11-C12-F13 -62°; C11-C16-C17-C18 174°; hydrogen bond O1-H···N9 2.01 Å	0.00
2	H23-O1-C2-C3 50°; O1-C2-C3-C4 -72°; C2-C3-C4-C5 -135°; N10-C11-C12-F13 177°; C11-C16-C17-C18 174°; hydrogen bond O1-H···N9 2.02 Å	0.04
3	H23-O1-C2-C3 49°; O1-C2-C3-C4 -71°; C2-C3-C4-C5 -133°; N10-C11-C12-F13 -60°; C11-C16-C17-C18 50°; hydrogen bond O1-H···N9 2.01 Å	0.27
4	H23-O1-C2-C3 49°; O1-C2-C3-C4 -71°; C2-C3-C4-C5 -134°; N10-C11-C12-F13 -62°; C11-C16-C17-C18 -64°; hydrogen bond O1-H···N9 2.02 Å	0.48